Conformers of C(=C/[C@@H]1CC[C@@H]2CC[C@]23CCC[C@H]13)/c1cnon1, computed (gas phase, atoms numbered as in the SMILES, hydrogens last, from a machine-learned potential, ±0.4 kJ/mol)

conformer: shape | energy above the lowest (kJ/mol)
- 1: C1-C2-C3-C4 -146°; C2-C1-C14-C15 168° | 0.00
- 2: C1-C2-C3-C4 -149°; C2-C1-C14-C15 174° | 0.22
- 3: C1-C2-C3-C4 -144°; C2-C1-C14-C15 -11° | 2.31
- 4: C1-C2-C3-C4 -135°; C2-C1-C14-C15 -24° | 2.49